Calculated isomers (gas phase, 298.15 K)

C13H19F3N2O2 (±4 kJ/mol):

| isomer | ΔH relative to the lowest isomer listed (kJ/mol) |
| --- | --- |
| CC[C@@]1(OC(F)(F)F)[C@@H]2CCCC[C@]2(C#N)[C@H]1OCN | 40.7 |
| COc1[nH]c(C(F)(F)F)nc1[C@@](C)(CC=O)CC(C)C | 25.3 |
| Cc1nnc([C@@H](O)[C@H]2CCCC[C@@H](C(F)(F)F)CC2)o1 | 0.0 |

C16H19N3O (±1.3 kJ/mol):

| isomer | ΔH relative to the lowest isomer listed (kJ/mol) |
| --- | --- |
| N#Cc1cncc(C(=O)[C@@H]2CC[C@@H]3CCCC[C@@H]3C2)n1 | 11.5 |
| N#Cc1cncc(C(=O)[C@@H]2CC[C@H]3CCCC[C@H]3C2)n1 | 11.1 |
| N#Cc1cncc(C(=O)[C@@H]2CC[C@@H]3CCCC[C@H]3C2)n1 | 5.5 |
| N#Cc1cncc(C(=O)[C@@H]2CC[C@H]3CCCC[C@@H]3C2)n1 | 0.0 |

C10H12F3N5O3S (±1.3 kJ/mol):

| isomer | ΔH relative to the lowest isomer listed (kJ/mol) |
| --- | --- |
| N[C@@]1(C(F)(F)NO/C=N\O)Cc2c(/C=N/O)[nH]c(F)c2CS1 | 22.3 |
| N[C@@]1(C(F)(F)NO/C=N/O)Cc2c(/C=N/O)[nH]c(F)c2CS1 | 17.3 |
| N[C@@]1(C(F)(F)NO/C=N/O)Cc2c(/C=N\O)[nH]c(F)c2CS1 | 5.9 |
| N[C@@]1(C(F)(F)NO/C=N\O)Cc2c(/C=N\O)[nH]c(F)c2CS1 | 0.0 |

C15H14N6 (±4 kJ/mol):

| isomer | ΔH relative to the lowest isomer listed (kJ/mol) |
| --- | --- |
| CN(C)c1ccc2cnnnc2c1/C=C/c1ccncn1 | 141.8 |
| CN(C)/C(=N/c1ccccc1)c1cc2nccnc2nn1 | 70.0 |
| CN(c1nnc2ncccc2n1)c1cccc2c1CCN2 | 0.0 |

C8H11F3O2 (±2 kJ/mol):

| isomer | ΔH relative to the lowest isomer listed (kJ/mol) |
| --- | --- |
| O=CC[C@@H](CC1CC1)OC(F)(F)F | 158.2 |
| C=CC[C@@H](O)CC(=O)CC(F)(F)F | 108.5 |
| O=C(OCC(F)(F)F)C1CCCC1 | 21.8 |
| COC(=O)[C@@H]1CC[C@@H](C(F)(F)F)C1 | 0.0 |

C7H15O4P (±0.9 kJ/mol):

| isomer | ΔH relative to the lowest isomer listed (kJ/mol) |
| --- | --- |
| COP(=O)(OC)[C@@H]1C[C@@H](C)CO1 | 0.9 |
| COP(=O)(OC)[C@@H]1C[C@H](C)CO1 | 0.0 |